# Heats of reaction (computed, gas phase, 298.15 K, from a machine-learned potential, ±0.6 kcal/mol)

reaction: type; reaction enthalpy (kcal/mol); Gibbs energy of reaction (kcal/mol)
CN1CCOC(Br)C1 + N = CN1CCOC(N)C1 + Br: exchange of bromine for amino; -0.7; -0.1
CN1CCOC(Br)C1 + ClCl = CN1CCOC(Br)C1Cl + Cl: chlorination of a saturated carbon; -34.3; -33.9
[N-]=[N+]=NCC(=O)CS + C#C = O=C(CS)Cn1ccnn1: addition of acetylene to the azide; -66.6; -53.9
[N-]=[N+]=NCC(=O)CS + [H][H] = [N-]=[N+]=NCC(O)CS: hydrogenation of the C=O bond; -18.4; -9.5
CC(O)C(O)C1CCC1 + C = CC(C)O + OCC1CCC1: exchange of groups with methane; 8.0; 5.3
CC(O)C(O)C1CCC1 + [H][H] = CCC(C)C(O)C(C)O: opening of the four-membered ring with hydrogen; -33.8; -26.3
CSC=CCN + C=CC=C = CSC1CC=CCC1CN: Diels-Alder reaction with 1,3-butadiene; -39.5; -23.9
CSC=CCN + BrBr = CSC(Br)C(Br)CN: addition of bromine to the C=C bond; -27.3; -14.8